Enthalpies of homolysis (computed, isolated molecules, 298.15 K, ±1.8 kJ/mol):

Fc1c[nH]c(Br)n1

| bond | radicals formed | enthalpy of homolysis (kJ/mol) |
| --- | --- | --- |
| C-F | fluorine atom ([F]) + Brc1n[c]c[nH]1 | 540 |
| C-Br | Fc1c[nH][c]n1 + bromine atom ([Br]) | 352 |
| C-H | Fc1[c][nH]c(Br)n1 + hydrogen atom ([H]) | 513 |
| N-H | FC1=C[N]C(Br)=N1 + hydrogen atom ([H]) | 372 |

Fc1c[nH]c(C(F)(F)F)n1

| bond | radicals formed | enthalpy of homolysis (kJ/mol) |
| --- | --- | --- |
| C-F | fluorine atom ([F]) + FC(F)(F)c1n[c]c[nH]1 | 541 |
| C-C | Fc1c[nH][c]n1 + F[C](F)F | 471 |
| C-F | F[C](F)c1nc(F)c[nH]1 + fluorine atom ([F]) | 499 |
| C-H | Fc1[c][nH]c(C(F)(F)F)n1 + hydrogen atom ([H]) | 515 |
| N-H | FC1=C[N]C(C(F)(F)F)=N1 + hydrogen atom ([H]) | 395 |

Fc1c[nH]c(Cl)n1

| bond | radicals formed | enthalpy of homolysis (kJ/mol) |
| --- | --- | --- |
| C-F | fluorine atom ([F]) + Clc1n[c]c[nH]1 | 541 |
| C-Cl | Fc1c[nH][c]n1 + chlorine atom ([Cl]) | 415 |
| C-H | Fc1[c][nH]c(Cl)n1 + hydrogen atom ([H]) | 513 |
| N-H | FC1=C[N]C(Cl)=N1 + hydrogen atom ([H]) | 370 |

Fc1c[nH]c(S)n1

| bond | radicals formed | enthalpy of homolysis (kJ/mol) |
| --- | --- | --- |
| C-F | fluorine atom ([F]) + Sc1n[c]c[nH]1 | 541 |
| C-S | Fc1c[nH][c]n1 + sulfanyl radical ([SH]) | 385 |
| C-H | Fc1[c][nH]c(S)n1 + hydrogen atom ([H]) | 500 |
| N-H | FC1=C[N]C(S)=N1 + hydrogen atom ([H]) | 349 |
| S-H | Fc1c[nH]c([S])n1 + hydrogen atom ([H]) | 312 |

Fc1c[nH]cn1

| bond | radicals formed | enthalpy of homolysis (kJ/mol) |
| --- | --- | --- |
| C-F | fluorine atom ([F]) + [c]1c[nH]cn1 | 541 |
| C-H | Fc1[c][nH]cn1 + hydrogen atom ([H]) | 512 |
| N-H | FC1=C[N]C=N1 + hydrogen atom ([H]) | 385 |
| C-H | Fc1c[nH][c]n1 + hydrogen atom ([H]) | 493 |

Fc1nc(-c2ccccc2)c[nH]1

| bond | radicals formed | enthalpy of homolysis (kJ/mol) |
| --- | --- | --- |
| C-F | fluorine atom ([F]) + [c]1nc(-c2ccccc2)c[nH]1 | 541 |
| C-C | Fc1n[c]c[nH]1 + phenyl radical ([c]1ccccc1) | 525 |
| C-H | Fc1nc(-c2[c]cccc2)c[nH]1 + hydrogen atom ([H]) | 469 |
| C-H | Fc1nc(-c2c[c]ccc2)c[nH]1 + hydrogen atom ([H]) | 471 |
| C-H | Fc1nc(-c2cc[c]cc2)c[nH]1 + hydrogen atom ([H]) | 473 |
| C-H | Fc1nc(-c2ccccc2)[c][nH]1 + hydrogen atom ([H]) | 504 |
| N-H | FC1=NC(c2ccccc2)=C[N]1 + hydrogen atom ([H]) | 353 |

Fc1nc(Br)c[nH]1

| bond | radicals formed | enthalpy of homolysis (kJ/mol) |
| --- | --- | --- |
| C-F | fluorine atom ([F]) + Brc1c[nH][c]n1 | 541 |
| C-Br | Fc1n[c]c[nH]1 + bromine atom ([Br]) | 356 |
| C-H | Fc1nc(Br)[c][nH]1 + hydrogen atom ([H]) | 512 |
| N-H | FC1=NC(Br)=C[N]1 + hydrogen atom ([H]) | 365 |